# Bond dissociation enthalpy by substituent, computed (isolated molecules, 298.15 K, machine-learned potential, ±0.02 eV)

substituent: molecule | product | bond dissociation enthalpy (eV)
ethyl: CCc1csc(Cc2ccccc2)n1 | CCc1[c]sc(Cc2ccccc2)n1 + [H] | 5.125
cyclopropyl: c1ccc(Cc2nc(C3CC3)cs2)cc1 | [c]1sc(Cc2ccccc2)nc1C1CC1 + [H] | 5.137
methylthio: CSc1csc(Cc2ccccc2)n1 | CSc1[c]sc(Cc2ccccc2)n1 + [H] | 5.138
mercapto: Sc1csc(Cc2ccccc2)n1 | Sc1[c]sc(Cc2ccccc2)n1 + [H] | 5.164
dimethylamino: CN(C)c1csc(Cc2ccccc2)n1 | CN(C)c1[c]sc(Cc2ccccc2)n1 + [H] | 4.831
cyano: N#Cc1csc(Cc2ccccc2)n1 | N#Cc1[c]sc(Cc2ccccc2)n1 + [H] | 5.187
formyl: O=Cc1csc(Cc2ccccc2)n1 | O=Cc1[c]sc(Cc2ccccc2)n1 + [H] | 5.194
acetoxy: CC(=O)Oc1csc(Cc2ccccc2)n1 | CC(=O)Oc1[c]sc(Cc2ccccc2)n1 + [H] | 5.142

formyl: C#CC(O)CC=O | C#CC([O])CC=O + [H] | 4.721
difluoromethyl: C#CC(O)CC(F)F | C#CC([O])CC(F)F + [H] | 4.701
acetyl: C#CC(O)CC(C)=O | C#CC([O])CC(C)=O + [H] | 4.713
carboxy: C#CC(O)CC(=O)O | C#CC([O])CC(=O)O + [H] | 4.748
H: C#CC(C)O | C#CC(C)[O] + [H] | 4.663
4-(trifluoromethyl)phenyl: C#CC(O)Cc1ccc(C(F)(F)F)cc1 | C#CC([O])Cc1ccc(C(F)(F)F)cc1 + [H] | 4.700
methoxymethyl: C#CC(O)CCOC | C#CC([O])CCOC + [H] | 4.683
cyanomethyl: C#CC(O)CCC#N | C#CC([O])CCC#N + [H] | 4.691

carboxy: CN(CC=O)C(=O)CC(=O)O | CN([C]=O)CC=O + [CH2]C(=O)O | 3.605
methylthio: CSCC(=O)N(C)CC=O | [CH2]SC + CN([C]=O)CC=O | 3.457
H: CC(=O)N(C)CC=O | [CH3] + CN([C]=O)CC=O | 3.799
benzyl: CN(CC=O)C(=O)CCc1ccccc1 | CN([C]=O)CC=O + [CH2]Cc1ccccc1 | 3.828
hydroxymethyl: CN(CC=O)C(=O)CCO | CN([C]=O)CC=O + [CH2]CO | 3.922
phenyl: CN(CC=O)C(=O)Cc1ccccc1 | CN([C]=O)CC=O + [CH2]c1ccccc1 | 3.253
hydroxy: CN(CC=O)C(=O)CO | CN([C]=O)CC=O + [CH2]O | 3.725
acetyl: CC(=O)CC(=O)N(C)CC=O | [CH2]C(C)=O + CN([C]=O)CC=O | 3.554